**Heats of reaction (computed, gas phase, 298.15 K, from a machine-learned potential, ±0.03 eV)**

reaction: type, heat of reaction (eV), Gibbs energy of reaction (eV), log10 K
N#CC1CCC(=O)C(C(F)(F)F)C1 + CO → COC1(O)CCC(C#N)CC1C(F)(F)F: addition of methanol to the carbonyl group, -0.525, 0.062, -1.0
N#CC1CCC(=O)C(C(F)(F)F)C1 + C → C#N + CC1CCC(=O)C(C(F)(F)F)C1: exchange of groups with methane, 0.319, 0.300, -5.1
N#CC1CCC(=O)C(C(F)(F)F)C1 + C#N → N#CC1CCC(O)(C#N)C(C(F)(F)F)C1: addition of hydrogen cyanide to the carbonyl group, -0.514, -0.005, 0.1
N#CC1CCC(=O)C(C(F)(F)F)C1 + ClCl → N#CC1CCC(=O)C(C(F)(F)F)C1Cl + Cl: chlorination of a saturated carbon, -1.104, -1.066, 18.0
O=C(O)N1CCC(Cc2ccccc2)C1 + CO → COC(=O)N1CCC(Cc2ccccc2)C1 + O: esterification with methanol, -0.174, -0.121, 2.1
O=C(O)N1CCC(Cc2ccccc2)C1 + CN → CNC(=O)N1CCC(Cc2ccccc2)C1 + O: condensation of the acid with methylamine, -0.152, -0.115, 1.9
O=C(O)N1CCC(Cc2ccccc2)C1 + O[N+](=O)[O-] → O=C(O)N1CCC(Cc2cccc([N+](=O)[O-])c2)C1 + O: nitration of the aromatic ring with nitric acid, -1.324, -1.249, 21.1
O=C(O)N1CCC(Cc2ccccc2)C1 + ClCl → O=C(O)N1CCC(Cl)(Cc2ccccc2)C1 + Cl: chlorination of a saturated carbon, -1.373, -1.315, 22.2
CS(=O)(=O)COO + ClCl → CS(=O)(=O)C(Cl)OO + Cl: chlorination of a saturated carbon, -1.111, -1.086, 18.4
CS(=O)(=O)COO → CS(=O)(=O)C=O + O: loss of water from the hydroperoxide, -2.180, -2.699, 45.6
CS(=O)(=O)COO + ClCl → O=S(=O)(CCl)COO + Cl: chlorination of a saturated carbon, -0.883, -0.873, 14.8
CS(=O)(=O)COO + [H][H] → CS(=O)(=O)CO + O: reduction of the hydroperoxide with hydrogen, -3.333, -3.452, 58.3
CS(=O)(=O)N1CCC(F)CC1=O + ClCl → O=C1CC(F)CCN1S(=O)(=O)CCl + Cl: chlorination of a saturated carbon, -1.022, -0.983, 16.6
CS(=O)(=O)N1CCC(F)CC1=O + ClCl → CS(=O)(=O)N1CCC(F)C(Cl)C1=O + Cl: chlorination of a saturated carbon, -1.057, -1.025, 17.3